Computed enthalpies of isomers (isolated molecules, 298.15 K):

C6H9N5O (±2 kJ/mol):

| isomer | enthalpy above the lowest of these (kJ/mol) |
| --- | --- |
| NC(=O)[C@H](N)Nc1ccncn1 | 0 |
| C=C(NC(C)=O)c1nnc(N)[nH]1 | 91 |
| CC(=O)Nc1nnnc(C)c1N | 157 |
| CC(=O)Nc1ccnnc1NN | 211 |
| CC(=O)Nc1cnnnc1CN | 214 |

C6H11BrS (±1.5 kJ/mol):

| isomer | enthalpy above the lowest of these (kJ/mol) |
| --- | --- |
| S[C@@H]1CC[C@H](Br)CC1 | 0 |
| S[C@H]1CCC[C@@H](Br)C1 | 1 |
| S[C@H]1CCCC[C@@H]1Br | 2 |
| CS[C@H]1CCC[C@@H]1Br | 32 |
| CS[C@H]1CC[C@H](Br)C1 | 33 |
| S[C@H](Br)CC1CCC1 | 118 |

C13H21F3N2OS (±1.3 kJ/mol):

| isomer | enthalpy above the lowest of these (kJ/mol) |
| --- | --- |
| CC(=O)N[C@H]1C[C@@H]2[C@@H](C(F)(F)F)CCCSC[C@]2(C)N1 | 0 |
| CC(=O)N[C@H]1C[C@@H]2[C@H](C(F)(F)F)CCCSC[C@]2(C)N1 | 2 |
| CC(=O)N[C@H]1C[C@@H]2[C@H](C(F)(F)F)CCCSC[C@@]2(C)N1 | 10 |
| CC(=O)N[C@H]1C[C@H]2[C@@H](C(F)(F)F)CCCSC[C@]2(C)N1 | 29 |

C14H14N6O (±4 kJ/mol):

| isomer | enthalpy above the lowest of these (kJ/mol) |
| --- | --- |
| CO[C@H](N/C=N/c1cc2ccccc2cn1)c1ncn[nH]1 | 0 |
| Cc1ccnc(N(C#N)C(=O)CN(C)c2cccnc2)n1 | 44 |
| CC(=O)Nc1ccccc1NCc1cc2c[nH]nc2nn1 | 70 |
| CN(C)c1cc(C=O)c2nccc(Cn3ncnn3)c2c1 | 114 |
| CC(C)(C)c1nnnc2ccc(/C=C/c3nnno3)cc12 | 322 |

C14H21N5O (±1.3 kJ/mol):

| isomer | enthalpy above the lowest of these (kJ/mol) |
| --- | --- |
| CN(C)[C@]1(NC(=O)[C@H]2CCCCN2)Cc2cncnc21 | 0 |
| CN(C)[C@]1(NC(=O)[C@@H]2CCCCN2)Cc2cncnc21 | 0 |

C6H10FN (±0.8 kJ/mol):

| isomer | enthalpy above the lowest of these (kJ/mol) |
| --- | --- |
| N/C=C\[C@H]1C[C@@H]1CF | 0 |
| N/C=C\[C@H]1C[C@H]1CF | 4 |
| N/C=C/[C@H]1C[C@@H]1CF | 12 |
| N/C=C/[C@H]1C[C@H]1CF | 12 |